Computed bond dissociation enthalpies (gas phase, 298.15 K, ±0.5 kcal/mol):

NC=C=CCC(N)=O

bond,radicals formed,bond dissociation enthalpy (kcal/mol)
C-N,[NH2] (amino radical) + [CH]=C=CCC(N)=O,76.5
C-C,[CH]=C=CN + [CH2]C(N)=O,71.0
C-C,[CH2]C=C=CN + N[C]=O,73.7
C-N,NC=C=CC[C]=O + [NH2] (amino radical),98.1
N-H,[NH]C=C=CCC(N)=O + [H] (hydrogen atom),87.9
C-H,N[C]=C=CCC(N)=O + [H] (hydrogen atom),88.4
C-H,NC=C=[C]CC(N)=O + [H] (hydrogen atom),81.9
C-H,NC=C=C[CH]C(N)=O + [H] (hydrogen atom),82.7
N-H,[NH]C(=O)CC=C=CN + [H] (hydrogen atom),112.5

Nc1ccsn1

bond,radicals formed,bond dissociation enthalpy (kcal/mol)
C-N,[NH2] (amino radical) + [c]1ccsn1,105.8
N-H,[NH]c1ccsn1 + [H] (hydrogen atom),92.9
C-H,Nc1[c]csn1 + [H] (hydrogen atom),116.3
C-H,Nc1c[c]sn1 + [H] (hydrogen atom),116.7

C#Cc1cnc(S)nc1

bond,radicals formed,bond dissociation enthalpy (kcal/mol)
C-C,[C]#C + Sc1nc[c]cn1,141.6
C-S,C#Cc1cn[c]nc1 + [SH] (sulfanyl radical),87.9
C-H,[C]#Cc1cnc(S)nc1 + [H] (hydrogen atom),131.4
C-H,C#Cc1[c]nc(S)nc1 + [H] (hydrogen atom),107.9
S-H,C#Cc1cnc([S])nc1 + [H] (hydrogen atom),89.7

CC(=O)CCCCC=O

bond,radicals formed,bond dissociation enthalpy (kcal/mol)
C-C,[CH3] (methyl radical) + O=[C]CCCCC=O,84.7
C-C,C[C]=O (acetyl radical) + [CH2]CCCC=O,84.0
C-C,[CH2]C(C)=O + [CH2]CCC=O,84.1
C-C,[CH2]CC(C)=O + [CH2]CC=O,89.2
C-C,[CH2]CCC(C)=O + [CH2]C=O,82.9
C-C,[CH2]CCCC(C)=O + [CH]=O (formyl radical),83.8
C-H,[CH2]C(=O)CCCCC=O + [H] (hydrogen atom),96.4
C-H,CC(=O)[CH]CCCC=O + [H] (hydrogen atom),91.7
C-H,CC(=O)C[CH]CCC=O + [H] (hydrogen atom),99.3
C-H,CC(=O)CC[CH]CC=O + [H] (hydrogen atom),99.9
C-H,CC(=O)CCC[CH]C=O + [H] (hydrogen atom),89.0
C-H,CC(=O)CCCC[C]=O + [H] (hydrogen atom),89.0

C=CC(SC#N)[N+](=O)[O-]

bond,radicals formed,bond dissociation enthalpy (kcal/mol)
C-C,[CH]=C (vinyl radical) + N#CS[CH][N+](=O)[O-],92.6
C-S,C=C[CH][N+](=O)[O-] + N#C[S],48.3
C-S,C=CC([S])[N+](=O)[O-] + [C]#N,98.6
C-H,[CH]=CC(SC#N)[N+](=O)[O-] + [H] (hydrogen atom),112.5
C-H,C=[C]C(SC#N)[N+](=O)[O-] + [H] (hydrogen atom),110.4
C-H,C=C[C](SC#N)[N+](=O)[O-] + [H] (hydrogen atom),82.2
C-N,C=C[CH]SC#N + O=[N+][O-],38.3

BrC1NC1C1CO1

bond,radicals formed,bond dissociation enthalpy (kcal/mol)
C-Br,[Br] (bromine atom) + [CH]1NC1C1CO1,75.1
C-C,BrC1[CH]N1 + [CH]1CO1,103.4
C-H,Br[C]1NC1C1CO1 + [H] (hydrogen atom),103.0
N-H,BrC1[N]C1C1CO1 + [H] (hydrogen atom),97.1
C-H,BrC1N[C]1C1CO1 + [H] (hydrogen atom),101.8
C-H,BrC1NC1[C]1CO1 + [H] (hydrogen atom),102.9
C-H,BrC1NC1C1[CH]O1 + [H] (hydrogen atom),104.7

O=CCCC(=O)[SiH3]

bond,radicals formed,bond dissociation enthalpy (kcal/mol)
C-C,[CH]=O (formyl radical) + [CH2]CC(=O)[SiH3],84.6
C-C,[CH2]C=O + [CH2]C(=O)[SiH3],76.9
C-C,[CH2]CC=O + O=[C][SiH3],75.9
C-Si,O=[C]CCC=O + [SiH3],71.4
C-H,O=[C]CCC(=O)[SiH3] + [H] (hydrogen atom),90.4
C-H,O=C[CH]CC(=O)[SiH3] + [H] (hydrogen atom),92.3
C-H,O=CC[CH]C(=O)[SiH3] + [H] (hydrogen atom),91.9
Si-H,O=CCCC(=O)[SiH2] + [H] (hydrogen atom),89.1